**Calculated bond lengths and angles (gas phase, atoms numbered as in the SMILES, hydrogens last)**

COC(=O)c1cc(NC(C)=O)nc(N)n1:

| bond | length (Å) |
| --- | --- |
| C1-O2 | 1.432 |
| O2-C3 | 1.331 |
| C3=O4 | 1.205 |
| C3-C5 | 1.505 |
| C5:C6 | 1.385 |
| C6:C7 | 1.395 |
| C7-N8 | 1.387 |
| N8-C9 | 1.380 |
| C9-C10 | 1.508 |
| C9=O11 | 1.211 |
| C7:N12 | 1.331 |
| N12:C13 | 1.337 |
| C13-N14 | 1.362 |
| C13:N15 | 1.336 |
| N15:C5 | 1.331 |

| angle | value (degrees) |
| --- | --- |
| C1-O2-C3 | 113.9 |
| O2-C3-O4 | 124.4 |
| O2-C3-C5 | 112.8 |
| O4-C3-C5 | 122.8 |
| C3-C5-C6 | 117.4 |
| C3-C5-N15 | 118.1 |
| C6-C5-N15 | 124.5 |
| C5-C6-C7 | 114.8 |
| C6-C7-N8 | 124.3 |
| C6-C7-N12 | 122.7 |
| N8-C7-N12 | 112.9 |
| C7-N8-C9 | 128.5 |
| N8-C9-C10 | 113.8 |
| N8-C9-O11 | 123.5 |

COC(=O)c1cc(OC)nc(-c2ccccc2)n1:

| bond | length (Å) |
| --- | --- |
| C1-O2 | 1.432 |
| O2-C3 | 1.329 |
| C3=O4 | 1.207 |
| C3-C5 | 1.503 |
| C5:C6 | 1.375 |
| C6:C7 | 1.401 |
| C7-O8 | 1.334 |
| O8-C9 | 1.429 |
| C7:N10 | 1.317 |
| N10:C11 | 1.348 |
| C11-C12 | 1.480 |
| C12:C13 | 1.397 |
| C13:C14 | 1.388 |
| C14:C15 | 1.392 |
| C15:C16 | 1.391 |
| C16:C17 | 1.389 |
| C11:N18 | 1.327 |
| N18:C5 | 1.340 |
| C17:C12 | 1.396 |

| angle | value (degrees) |
| --- | --- |
| C1-O2-C3 | 114.0 |
| O2-C3-O4 | 124.5 |
| O2-C3-C5 | 112.9 |
| O4-C3-C5 | 122.7 |
| C3-C5-C6 | 118.0 |
| C3-C5-N18 | 118.6 |
| C6-C5-N18 | 123.5 |
| C5-C6-C7 | 115.2 |
| C6-C7-O8 | 117.2 |
| C6-C7-N10 | 122.8 |
| O8-C7-N10 | 120.0 |
| C7-O8-C9 | 116.4 |
| C7-N10-C11 | 116.8 |
| N10-C11-C12 | 117.0 |